# Computed reaction energies (isolated molecules, 298.15 K, machine-learned potential, ±3 kJ/mol)

reaction: reaction enthalpy (kJ/mol)
NC(=O)Nc1ccc(Cl)cc1 + O = NC(=O)O + Nc1ccc(Cl)cc1: -3
NC(=O)Nc1ccc(Cl)cc1 + O = N + O=C(O)Nc1ccc(Cl)cc1: -6
NC(=O)Nc1ccc(Cl)cc1 + ClCl = NC(=O)Nc1ccc(Cl)c(Cl)c1 + Cl: -114
NC(=O)Nc1ccc(Cl)cc1 + ClCl = NC(=O)Nc1ccc(Cl)cc1Cl + Cl: -125
COc1cnccc1C(C)=O + O[N+](=O)[O-] = COc1c(C(C)=O)ccnc1[N+](=O)[O-] + O: -97
COc1cnccc1C(C)=O + C = CC=O + COc1cnccc1C: 24
COc1cnccc1C(C)=O + ClCl = COc1cnccc1C(=O)CCl + Cl: -105
COc1cnccc1C(C)=O + C#N = COc1cnccc1C(C)(O)C#N: -44
Oc1cccc2cc[nH]c12 + ClCl = Oc1cccc2c(Cl)c[nH]c12 + Cl: -114
Oc1cccc2cc[nH]c12 + ClCl = Oc1ccc(Cl)c2cc[nH]c12 + Cl: -125
Oc1cccc2cc[nH]c12 + O[N+](=O)[O-] = O=[N+]([O-])c1cc2cccc(O)c2[nH]1 + O: -124
Oc1cccc2cc[nH]c12 + O[N+](=O)[O-] = O=[N+]([O-])c1ccc2cc[nH]c2c1O + O: -154